Calculated deprotonation enthalpies (gas phase, 298.15 K, ±0.4 kcal/mol)

**O=C(O)CSCO**

ion formed: atom | deprotonation enthalpy (kcal/mol)
O=C([O-])CSCO: O | 329.2
O=C(O)[CH-]SCO: C | 346.5

**O=C(O)CSC[N+](=O)[O-]**

O=C([O-])CSC[N+](=O)[O-]: O | 328.5
O=C(O)CS[CH-][N+](=O)[O-]: C | 331.2
O=C(O)[CH-]SC[N+](=O)[O-]: C | 343.4

**O=C(O)CSC[SiH3]**

O=C([O-])CSC[SiH3]: O | 335.7
O=C(O)[CH-]SC[SiH3]: C | 351.4